# Enthalpies of homolysis (computed, isolated molecules, 298.15 K, some bonds left out, from a machine-learned potential, ±0.5 kcal/mol)

## NCCC=CCCO

| bond | radicals formed | enthalpy of homolysis (kcal/mol) |
| --- | --- | --- |
| C-C | [CH2]N + [CH2]C=CCCO | 68.2 |
| C-C | [CH2]C=CCCN + [CH2]O | 72.8 |
| C-H | NC[CH]C=CCCO + [H] | 85.6 |
| C-N | [NH2] + [CH2]CC=CCCO | 86.0 |
| C-H | NCCC=C[CH]CO + [H] | 88.0 |
| C-H | N[CH]CC=CCCO + [H] | 92.1 |
| C-O | [CH2]CC=CCCN + [OH] | 95.2 |
| C-H | NCCC=CC[CH]O + [H] | 95.7 |
| N-H | [NH]CCC=CCCO + [H] | 98.2 |
| C-C | [CH2]CN + [CH]=CCCO | 101.6 |
| C-C | [CH]=CCCN + [CH2]CO | 102.0 |
| O-H | NCCC=CCC[O] + [H] | 105.3 |
| C-H | NCCC=[C]CCO + [H] | 108.1 |
| C-H | NCC[C]=CCCO + [H] | 108.2 |

## c1cc2c(nn1)CCS2

| bond | radicals formed | enthalpy of homolysis (kcal/mol) |
| --- | --- | --- |
| C-H | [CH]1CSc2ccnnc21 + [H] | 86.9 |
| C-H | [CH]1Cc2nnccc2S1 + [H] | 91.9 |
| C-H | [c]1cc2c(nn1)CCS2 + [H] | 108.6 |
| C-H | [c]1cnnc2c1SCC2 + [H] | 111.9 |

## CC(=O)OCNCO

| bond | radicals formed | enthalpy of homolysis (kcal/mol) |
| --- | --- | --- |
| C-O | CC([O])=O + [CH2]NCO | 86.3 |
| C-N | CC(=O)OC[NH] + [CH2]O | 88.5 |
| C-N | [CH2]OC(C)=O + [NH]CO | 88.6 |
| C-O | [CH2]NCOC(C)=O + [OH] | 91.9 |
| C-C | [CH3] + O=[C]OCNCO | 93.1 |
| C-H | CC(=O)OCN[CH]O + [H] | 96.3 |
| C-H | CC(=O)O[CH]NCO + [H] | 98.0 |
| C-H | [CH2]C(=O)OCNCO + [H] | 98.5 |
| C-O | C[C]=O + [O]CNCO | 99.4 |
| N-H | CC(=O)OC[N]CO + [H] | 101.2 |
| O-H | CC(=O)OCNC[O] + [H] | 104.8 |

## C#CC(NC(=O)c1ccccc1)OC(C)=O

| bond | radicals formed | enthalpy of homolysis (kcal/mol) |
| --- | --- | --- |
| C-O | C#C[CH]NC(=O)c1ccccc1 + CC([O])=O | 71.6 |
| C-N | C#C[CH]OC(C)=O + [NH]C(=O)c1ccccc1 | 84.0 |
| C-H | C#C[C](NC(=O)c1ccccc1)OC(C)=O + [H] | 89.4 |
| C-C | C#CC(NC(=O)c1ccccc1)O[C]=O + [CH3] | 94.4 |
| C-N | C#CC([NH])OC(C)=O + O=[C]c1ccccc1 | 97.7 |
| C-H | C#CC(NC(=O)c1ccccc1)OC([CH2])=O + [H] | 99.6 |
| C-O | C#CC([O])NC(=O)c1ccccc1 + C[C]=O | 101.7 |
| C-C | C#CC(N[C]=O)OC(C)=O + [c]1ccccc1 | 102.5 |
| N-H | C#CC([N]C(=O)c1ccccc1)OC(C)=O + [H] | 110.2 |
| C-H | C#CC(NC(=O)c1[c]cccc1)OC(C)=O + [H] | 111.9 |
| C-H | C#CC(NC(=O)c1c[c]ccc1)OC(C)=O + [H] | 112.9 |
| C-H | C#CC(NC(=O)c1cc[c]cc1)OC(C)=O + [H] | 112.9 |
| C-C | [C]#C + CC(=O)O[CH]NC(=O)c1ccccc1 | 117.5 |
| C-H | [C]#CC(NC(=O)c1ccccc1)OC(C)=O + [H] | 133.7 |

## CC(=O)C1CCCCC1N

| bond | radicals formed | enthalpy of homolysis (kcal/mol) |
| --- | --- | --- |
| C-C | C[C]=O + NC1[CH]CCCC1 | 84.3 |
| C-C | [CH3] + NC1CCCCC1[C]=O | 84.5 |
| C-N | CC(=O)C1[CH]CCCC1 + [NH2] | 88.0 |
| C-H | CC(=O)[C]1CCCCC1N + [H] | 91.8 |
| C-H | CC(=O)C1CCCC[C]1N + [H] | 92.1 |
| C-H | [CH2]C(=O)C1CCCCC1N + [H] | 96.0 |
| C-H | CC(=O)C1CC[CH]CC1N + [H] | 99.1 |
| C-H | CC(=O)C1C[CH]CCC1N + [H] | 99.2 |
| C-H | CC(=O)C1CCC[CH]C1N + [H] | 99.9 |
| N-H | CC(=O)C1CCCCC1[NH] + [H] | 101.0 |

## CC(S)N=O

| bond | radicals formed | enthalpy of homolysis (kcal/mol) |
| --- | --- | --- |
| C-N | C[CH]S + [N]=O | 34.4 |
| C-S | C[CH]N=O + [SH] | 43.9 |
| C-C | [CH3] + O=N[CH]S | 59.7 |
| C-H | C[C](S)N=O + [H] | 70.1 |
| S-H | CC([S])N=O + [H] | 88.1 |
| C-H | [CH2]C(S)N=O + [H] | 101.2 |